Distorted molecules, computed positions (Å) and forces (eV/Å, ±0.009). Atoms in the order of the SMILES, hydrogens last

# CO[C@](O)(CF)Cc1ccc(Cl)cc1

Energy above the relaxed shape: 2.061 eV

atom x y z Fx Fy Fz
C1 1.664 2.364 2.165 -3.580 2.866 -2.888
O2 0.940 1.227 2.335 0.381 -2.221 2.706
C3 0.128 0.697 1.384 -0.205 1.545 -2.148
O4 -0.849 1.676 1.053 -0.498 -0.221 -0.356
C5 -0.562 -0.495 1.930 3.209 -3.681 -1.753
F6 -1.363 -0.152 2.882 -2.789 1.033 2.680
C7 0.903 0.369 0.056 1.938 0.084 3.959
C8 0.207 -0.354 -0.928 -3.496 -2.248 -3.615
C9 -0.899 0.181 -1.740 5.265 4.330 6.188
C10 -1.461 -0.479 -2.667 -4.243 -3.587 -5.419
C11 -1.172 -1.844 -2.879 2.405 -0.697 0.936
Cl12 -1.998 -2.710 -4.115 -0.004 -0.057 -0.009
C13 -0.060 -2.482 -2.139 -5.308 3.371 -2.663
C14 0.469 -1.717 -1.173 2.307 0.989 1.696
H15 2.400 2.238 1.446 1.796 -0.149 -1.180
H16 0.926 3.182 1.728 1.477 -1.219 0.702
H17 2.017 2.780 3.043 0.732 0.125 1.938
H18 -1.560 1.639 1.711 0.398 0.004 -0.149
H19 -1.093 -1.025 1.089 0.337 0.544 0.918
H20 0.218 -1.234 2.398 -1.124 1.212 -1.103
H21 1.822 -0.182 0.406 -0.910 0.140 -0.329
H22 1.319 1.282 -0.252 0.156 1.466 -0.800
H23 -1.102 1.252 -1.561 -0.116 -0.729 -0.204
H24 -2.247 0.006 -3.315 0.898 -0.730 0.769
H25 0.128 -3.458 -2.353 0.838 -2.530 -0.283
H26 1.270 -2.218 -0.639 0.137 0.356 0.407

# CC[C@H]1CC[C@H](c2cccs2)C1

Energy above the relaxed shape: 4.425 eV

atom x y z Fx Fy Fz
C1 1.170 3.283 0.015 1.965 2.677 0.707
C2 1.674 2.219 -0.903 3.960 -2.069 2.282
C3 0.863 0.922 -0.905 -0.730 2.282 1.517
C4 1.351 -0.212 -1.740 0.194 1.953 -1.551
C5 0.452 -1.293 -1.261 -1.549 -0.765 -1.321
C6 0.300 -1.163 0.226 -2.760 -0.072 0.255
C7 -1.100 -1.477 0.776 -1.797 -1.370 0.694
C8 -1.586 -2.567 1.733 10.750 4.165 -4.839
C9 -2.853 -2.529 1.875 -4.039 0.863 -0.776
C10 -3.560 -1.686 1.112 -2.478 3.834 -1.688
S11 -2.507 -0.595 0.159 0.251 -2.215 1.651
C12 0.715 0.230 0.438 0.660 4.101 5.371
H13 1.042 3.083 1.118 0.602 -0.255 -1.316
H14 0.245 3.660 -0.303 -1.581 0.382 -0.528
H15 1.883 4.227 -0.120 -1.340 -1.884 0.619
H16 1.796 2.476 -1.914 -0.166 1.068 -1.275
H17 2.935 2.072 -0.575 -3.466 -0.226 -0.745
H18 -0.158 1.322 -1.118 0.334 -0.754 -0.645
H19 2.403 -0.337 -1.373 -0.621 -0.328 -0.863
H20 1.265 0.051 -2.872 0.477 -0.822 1.898
H21 -0.594 -1.209 -1.663 1.125 0.010 -0.188
H22 0.890 -2.177 -1.600 0.095 -2.064 -0.241
H23 0.926 -1.746 0.786 1.722 -1.906 1.085
H24 -0.642 -3.089 1.958 -1.445 -0.635 0.936
H25 -3.294 -3.176 2.453 -2.727 -3.244 3.144
H26 -4.667 -1.343 1.157 2.145 -1.093 0.042
H27 -0.064 0.847 1.350 2.233 -1.685 -2.974
H28 1.751 0.249 1.017 -1.812 0.052 -1.249

# CSNC(=S)NC(C)(C)C

Energy above the relaxed shape: 0.378 eV

atom x y z Fx Fy Fz
C1 -3.158 1.427 0.677 -0.525 0.233 -1.636
S2 -1.980 1.395 1.981 0.413 1.109 0.751
N3 -1.503 -0.174 2.064 0.493 -1.394 -0.388
C4 -0.571 -0.817 1.182 -1.614 -0.013 1.694
S5 -0.453 -2.476 1.336 0.141 0.339 -0.223
N6 0.033 0.042 0.403 1.427 0.751 -1.254
C7 1.152 -0.253 -0.580 -1.200 0.354 0.927
C8 2.334 -0.839 0.127 1.879 0.989 1.207
C9 1.514 1.089 -1.128 -0.499 0.062 -2.891
C10 0.640 -1.172 -1.662 0.384 -0.939 -0.062
H11 -2.729 1.074 -0.277 -0.083 0.094 0.429
H12 -3.523 2.454 0.495 0.390 -0.285 0.351
H13 -4.022 0.829 0.901 -0.338 -0.342 0.185
H14 -2.048 -0.830 2.612 0.208 0.103 -0.197
H15 -0.166 1.046 0.578 0.087 -0.985 -0.095
H16 2.138 -1.785 0.573 -0.446 -0.709 0.390
H17 3.168 -1.016 -0.571 -0.324 0.283 0.059
H18 2.737 -0.153 0.964 -0.715 -0.897 -1.327
H19 1.874 1.759 -0.410 0.497 0.922 1.281
H20 0.646 1.572 -1.664 0.783 -0.514 0.543
H21 2.321 0.959 -1.887 -0.561 0.118 0.491
H22 0.337 -2.144 -1.224 0.244 0.537 -0.343
H23 -0.202 -0.751 -2.183 -0.387 0.270 -0.140
H24 1.445 -1.324 -2.398 -0.253 -0.088 0.250